## Reaction thermochemistry (calculated, gas phase, 298.15 K, machine-learned potential, ±0.6 kcal/mol)

reaction: type, heat of reaction (kcal/mol)
NCNNc1cnno1 + ClCl (chlorine) → NCNNc1onnc1Cl + Cl (hydrogen chloride): chlorination of the aromatic ring, -22.3
NCNNc1cnno1 + ClCl (chlorine) → NC(Cl)NNc1cnno1 + Cl (hydrogen chloride): chlorination of a saturated carbon, -34.0
NCNNc1cnno1 + O[N+](=O)[O-] (nitric acid) → NCNNc1onnc1[N+](=O)[O-] + O (water): nitration of the aromatic ring with nitric acid, -26.9